Reaction enthalpies from bond strengths (computed, gas phase, 298.15 K, bond dissociation enthalpies in kJ/mol, ±2 kJ/mol)

N#Cc1ccc(C2CC2CO)cc1 + F -> OCC1CC1F + N#Cc1ccccc1: ΔH 74.0 kJ/mol
  broken: C-C in N#Cc1ccc(C2CC2CO)cc1 475.2, F-H in F 570.3
  formed: C-F in OCC1CC1F 498.1, C-H in N#Cc1ccccc1 473.4

NC(=O)C1CC1 + CCl -> CNC(=O)C1CC1 + Cl: ΔH 4.8 kJ/mol
  broken: N-H in NC(=O)C1CC1 467.7, C-Cl in CCl 349.7
  formed: N-C in CNC(=O)C1CC1 381.5, H-Cl in Cl 431.1

NC(=O)C1CC1C(=O)O + N -> NN + O=CC1CC1C(=O)O: ΔH 217.0 kJ/mol
  broken: N-C in NC(=O)C1CC1C(=O)O 419.3, N-H in N 448.6
  formed: N-N in NN 273.5, C-H in O=CC1CC1C(=O)O 377.4

NC1CC1C(=O)O + O -> O=C(O)C1CC1O + N: ΔH 15.3 kJ/mol
  broken: C-N in NC1CC1C(=O)O 404.7, O-H in O 496.4
  formed: C-O in O=C(O)C1CC1O 437.2, N-H in N 448.6